Reaction thermochemistry (computed, gas phase, 298.15 K, ±0.02 to 0.05 eV):

reaction,type,heat of reaction (eV),Gibbs energy of reaction (eV)
ON=Cn1nnnc1S + [H][H] (hydrogen) ⇌ ONCn1nnnc1S,hydrogenation of the C=N bond,-0.815,-0.445
ONC#CC1CNC1 + [H][H] (hydrogen) ⇌ ONC=CC1CNC1,hydrogenation of the C#C bond to C=C,-2.065,-1.644
ONC#Cc1nnc(CCC2NCOC3CCCCC23)s1 + ClCl (chlorine) ⇌ ONC#Cc1nnc(CCC2NCOC3CCCCC23Cl)s1 + Cl (hydrogen chloride),chlorination of a saturated carbon,-1.433,-1.360
ONC(Cc1cc(Cl)ccn1)c1ccsc1 + ClCl (chlorine) ⇌ ONC(Cc1cc(Cl)ccn1)c1csc(Cl)c1 + Cl (hydrogen chloride),chlorination of the aromatic ring,-1.019,-1.030
ONC(OCOc1ccccc1)c1ccccc1 + O[N+](=O)[O-] (nitric acid) ⇌ O=[N+]([O-])c1ccc(C(NO)OCOc2ccccc2)cc1 + O (water),nitration of the aromatic ring with nitric acid,-1.272,-1.223
ONC1(B(O)O)CCCCCCO1 + ClCl (chlorine) ⇌ ONC1(B(O)O)CCC(Cl)CCCO1 + Cl (hydrogen chloride),chlorination of a saturated carbon,-1.371,-1.394
ONC12CCSCC1CC2 + [H][H] (hydrogen) ⇌ CCC1(NO)CCSCC1,opening of the four-membered ring with hydrogen,-1.361,-1.031